**Computed conformers (gas phase, atoms numbered as in the SMILES, hydrogens last, ±0.4 kJ/mol)**

Fc1ccc(CC[C@H](Cl)CCl)cc1

conformer,shape,ΔE (kJ/mol)
1,C4-C5-C6-C7 -89°; C5-C6-C7-C8 -177°; C6-C7-C8-Cl9 -66°; C7-C8-C10-Cl11 -67°,0.00
2,C4-C5-C6-C7 -75°; C5-C6-C7-C8 -59°; C6-C7-C8-Cl9 -64°; C7-C8-C10-Cl11 56°,0.88
3,C4-C5-C6-C7 -77°; C5-C6-C7-C8 -59°; C6-C7-C8-Cl9 -62°; C7-C8-C10-Cl11 -172°,1.81
4,C4-C5-C6-C7 -118°; C5-C6-C7-C8 65°; C6-C7-C8-Cl9 52°; C7-C8-C10-Cl11 -64°,2.37
5,C4-C5-C6-C7 -121°; C5-C6-C7-C8 57°; C6-C7-C8-Cl9 -180°; C7-C8-C10-Cl11 52°,4.15

C=CCOC(=O)c1cccc(CN)c1

conformer,shape,ΔE (kJ/mol)
1,C1-C2-C3-O4 -118°; C2-C3-O4-C5 -81°; C3-O4-C5-O6 -1°; O4-C5-C7-C8 -7°; C10-C11-C12-N13 -47°,0.00
2,C1-C2-C3-O4 123°; C2-C3-O4-C5 176°; C3-O4-C5-O6 0°; O4-C5-C7-C8 -2°; C10-C11-C12-N13 -43°,0.20
3,C1-C2-C3-O4 -123°; C2-C3-O4-C5 -177°; C3-O4-C5-O6 0°; O4-C5-C7-C8 1°; C10-C11-C12-N13 91°,1.20
4,C1-C2-C3-O4 -124°; C2-C3-O4-C5 -175°; C3-O4-C5-O6 0°; O4-C5-C7-C8 2°; C10-C11-C12-N13 -93°,1.24

CS[C@H]1CC[C@H](Br)[C@H](C(=O)O)C1

conformer,shape,ΔE (kJ/mol)
1,C1-S2-C3-C4 69°; C6-C8-C9-O10 -130°; C8-C9-O11-H23 -180°; S2 on C3 axial; Br7 on C6 axial; C9 on C8 equatorial,0.00
2,C1-S2-C3-C4 168°; C6-C8-C9-O10 42°; C8-C9-O11-H23 -179°; S2 on C3 axial; Br7 on C6 axial; C9 on C8 equatorial,2.08
3,C1-S2-C3-C4 66°; C6-C8-C9-O10 46°; C8-C9-O11-H23 -180°; S2 on C3 axial; Br7 on C6 axial; C9 on C8 equatorial,3.54
4,C1-S2-C3-C4 164°; C6-C8-C9-O10 -56°; C8-C9-O11-H23 179°; S2 on C3 equatorial; Br7 on C6 equatorial; C9 on C8 axial,5.97
5,C1-S2-C3-C4 71°; C6-C8-C9-O10 -51°; C8-C9-O11-H23 178°; S2 on C3 equatorial; Br7 on C6 equatorial; C9 on C8 axial,6.06